Reaction thermochemistry (computed, isolated molecules, 298.15 K, machine-learned potential, ±0.7 kcal/mol)

reaction: type; ΔH (kcal/mol); Gibbs energy of reaction (kcal/mol)
CC(N)c1ccc(Cl)cc1 + nitric acid (O[N+](=O)[O-]) ⇌ CC(N)c1ccc(Cl)c([N+](=O)[O-])c1 + water (O): nitration of the aromatic ring with nitric acid; -23.9; -22.5
CC(N)c1ccc(Cl)cc1 + nitric acid (O[N+](=O)[O-]) ⇌ CC(N)c1ccc(Cl)cc1[N+](=O)[O-] + water (O): nitration of the aromatic ring with nitric acid; -26.6; -24.9
CC(N)c1ccc(Cl)cc1 + chlorine (ClCl) ⇌ CC(N)c1ccc(Cl)cc1Cl + hydrogen chloride (Cl): chlorination of the aromatic ring; -28.9; -28.2
CC(N)c1ccc(Cl)cc1 + methane (C) ⇌ ethane (CC) + NCc1ccc(Cl)cc1: exchange of groups with methane; 6.1; 4.9
CC(N)c1ccc(Cl)cc1 + chlorine (ClCl) ⇌ CC(N)(Cl)c1ccc(Cl)cc1 + hydrogen chloride (Cl): chlorination of a saturated carbon; -34.8; -33.7
CC(N)c1ccc(Cl)cc1 + chlorine (ClCl) ⇌ NC(CCl)c1ccc(Cl)cc1 + hydrogen chloride (Cl): chlorination of a saturated carbon; -29.4; -28.7
CC(N)c1ccc(Cl)cc1 + chlorine (ClCl) ⇌ CC(N)c1ccc(Cl)c(Cl)c1 + hydrogen chloride (Cl): chlorination of the aromatic ring; -27.5; -26.8
CC(N)c1ccc(N)cc1 + chlorine (ClCl) ⇌ CC(N)c1ccc(N)cc1Cl + hydrogen chloride (Cl): chlorination of the aromatic ring; -29.9; -29.2
CC(N)c1ccc(N)cc1 + methane (C) ⇌ ethane (CC) + NCc1ccc(N)cc1: exchange of groups with methane; 6.0; 4.6
CC(N)c1ccc(N)cc1 + chlorine (ClCl) ⇌ Nc1ccc(C(N)CCl)cc1 + hydrogen chloride (Cl): chlorination of a saturated carbon; -30.1; -29.5
CC(N)c1ccc(N)cc1 + chlorine (ClCl) ⇌ CC(N)c1ccc(N)c(Cl)c1 + hydrogen chloride (Cl): chlorination of the aromatic ring; -30.9; -30.1
CC(N)c1ccc(N)cc1 + nitric acid (O[N+](=O)[O-]) ⇌ CC(N)c1ccc(N)c([N+](=O)[O-])c1 + water (O): nitration of the aromatic ring with nitric acid; -33.2; -31.5
CC(N)c1ccc(N)cc1 + nitric acid (O[N+](=O)[O-]) ⇌ CC(N)c1ccc(N)cc1[N+](=O)[O-] + water (O): nitration of the aromatic ring with nitric acid; -28.7; -26.9
CC(N)c1ccc(N)cc1 + chlorine (ClCl) ⇌ CC(N)(Cl)c1ccc(N)cc1 + hydrogen chloride (Cl): chlorination of a saturated carbon; -34.4; -33.3
CC(N)c1ccc([N+](=O)[O-])cc1 + chlorine (ClCl) ⇌ CC(N)c1ccc([N+](=O)[O-])c(Cl)c1 + hydrogen chloride (Cl): chlorination of the aromatic ring; -22.4; -21.8
CC(N)c1ccc([N+](=O)[O-])cc1 + nitric acid (O[N+](=O)[O-]) ⇌ CC(N)c1ccc([N+](=O)[O-])cc1[N+](=O)[O-] + water (O): nitration of the aromatic ring with nitric acid; -25.1; -23.3
CC(N)c1ccc([N+](=O)[O-])cc1 + chlorine (ClCl) ⇌ NC(CCl)c1ccc([N+](=O)[O-])cc1 + hydrogen chloride (Cl): chlorination of a saturated carbon; -27.4; -26.7
CC(N)c1ccc([N+](=O)[O-])cc1 + nitric acid (O[N+](=O)[O-]) ⇌ CC(N)c1ccc([N+](=O)[O-])c([N+](=O)[O-])c1 + water (O): nitration of the aromatic ring with nitric acid; -19.7; -18.1
CC(N)c1ccc([N+](=O)[O-])cc1 + chlorine (ClCl) ⇌ CC(N)(Cl)c1ccc([N+](=O)[O-])cc1 + hydrogen chloride (Cl): chlorination of a saturated carbon; -34.2; -33.0
CC(N)c1ccc([N+](=O)[O-])cc1 + methane (C) ⇌ ethylamine (CCN) + Cc1ccc([N+](=O)[O-])cc1: exchange of groups with methane; 5.6; 2.6
CC(N)c1ccc([N+](=O)[O-])cc1 + chlorine (ClCl) ⇌ CC(N)c1ccc([N+](=O)[O-])cc1Cl + hydrogen chloride (Cl): chlorination of the aromatic ring; -28.2; -27.3
CC(N)c1ccc([N+](=O)[O-])cc1 + 3 hydrogen ([H][H]) ⇌ CC(N)c1ccc(N)cc1 + 2 water (O): reduction of the nitro group with hydrogen; -108.2; -105.0
CC(N)c1cccs1 + methane (C) ⇌ ethylamine (CCN) + 2-methylthiophene (Cc1cccs1): exchange of groups with methane; 5.7; 3.1
CC(N)c1cccs1 + nitric acid (O[N+](=O)[O-]) ⇌ CC(N)c1sccc1[N+](=O)[O-] + water (O): nitration of the aromatic ring with nitric acid; -30.1; -28.2
CC(N)c1cccs1 + chlorine (ClCl) ⇌ CC(N)c1cc(Cl)cs1 + hydrogen chloride (Cl): chlorination of the aromatic ring; -28.2; -27.7
CC(N)c1cccs1 + chlorine (ClCl) ⇌ CC(N)c1sccc1Cl + hydrogen chloride (Cl): chlorination of the aromatic ring; -28.9; -28.4
CC(N)c1cccs1 + chlorine (ClCl) ⇌ NC(CCl)c1cccs1 + hydrogen chloride (Cl): chlorination of a saturated carbon; -29.5; -28.9
CC(N)c1cccs1 + nitric acid (O[N+](=O)[O-]) ⇌ CC(N)c1ccc([N+](=O)[O-])s1 + water (O): nitration of the aromatic ring with nitric acid; -27.7; -26.3
CC(N)c1cccs1 + chlorine (ClCl) ⇌ CC(N)(Cl)c1cccs1 + hydrogen chloride (Cl): chlorination of a saturated carbon; -35.0; -34.0
CC(N)c1ccncc1 + methane (C) ⇌ ethane (CC) + NCc1ccncc1: exchange of groups with methane; 6.1; 4.8
CC(N)c1ccncc1 + nitric acid (O[N+](=O)[O-]) ⇌ CC(N)c1ccncc1[N+](=O)[O-] + water (O): nitration of the aromatic ring with nitric acid; -26.5; -24.7
CC(N)c1ccncc1 + chlorine (ClCl) ⇌ CC(N)c1ccncc1Cl + hydrogen chloride (Cl): chlorination of the aromatic ring; -29.0; -28.3
CC(N)c1ccncc1 + chlorine (ClCl) ⇌ CC(N)c1ccnc(Cl)c1 + hydrogen chloride (Cl): chlorination of the aromatic ring; -31.1; -30.6
CC(N)c1ccncc1 + chlorine (ClCl) ⇌ CC(N)(Cl)c1ccncc1 + hydrogen chloride (Cl): chlorination of a saturated carbon; -34.5; -33.4
CC(N)c1ccncc1 + chlorine (ClCl) ⇌ NC(CCl)c1ccncc1 + hydrogen chloride (Cl): chlorination of a saturated carbon; -29.1; -28.4
CC(N)c1ccncc1 + nitric acid (O[N+](=O)[O-]) ⇌ CC(N)c1ccnc([N+](=O)[O-])c1 + water (O): nitration of the aromatic ring with nitric acid; -29.4; -28.0
CCC(N)C#N + chlorine (ClCl) ⇌ CCC(N)(Cl)C#N + hydrogen chloride (Cl): chlorination of a saturated carbon; -29.7; -28.8
CCC(N)C#N + chlorine (ClCl) ⇌ CC(Cl)C(N)C#N + hydrogen chloride (Cl): chlorination of a saturated carbon; -30.1; -29.2
CCC(N)C#N + methane (C) ⇌ hydrogen cyanide (C#N) + CCC(C)N: exchange of groups with methane; 8.3; 8.2
CCC(N)C#N + water (O) ⇌ CCC(N)C(N)=O: addition of water to the C≡N bond; -19.5; -8.0
CCC(N)C#N + methane (C) ⇌ acetonitrile (CC#N) + CCCN: exchange of groups with methane; 3.5; 2.2